Bonds broken and formed, calculated (isolated molecules, 298.15 K, bond dissociation enthalpies in kcal/mol, from a machine-learned potential, ±0.5 kcal/mol)

CC(C)C(C)(O)C#N + hydrogen bromide (Br) -> CC(O)(Br)C#N + propane (CCC); broken C-C in CC(C)C(C)(O)C#N 75.7, Br-H in hydrogen bromide (Br) 87.2; formed C-Br in CC(O)(Br)C#N 54.9, C-H in propane (CCC) 98.4; ΔH 162.9 - 153.3 = 9.6 kcal/mol

CC(O)(Br)C#N + hydrogen chloride (Cl) -> CC(O)(Cl)C#N + hydrogen bromide (Br); broken C-Br in CC(O)(Br)C#N 54.9, Cl-H in hydrogen chloride (Cl) 103.0; formed C-Cl in CC(O)(Cl)C#N 69.4, Br-H in hydrogen bromide (Br) 87.2; ΔH 157.9 - 156.6 = 1.3 kcal/mol

CC(O)(C#N)C1CO1 + ammonia (N) -> aminooxirane (NC1CO1) + CC(O)C#N; broken C-C in CC(O)(C#N)C1CO1 83.7, N-H in ammonia (N) 107.2; formed C-N in aminooxirane (NC1CO1) 97.5, C-H in CC(O)C#N 85.2; ΔH 190.9 - 182.7 = 8.2 kcal/mol

CC(O)(C#N)CC#N + hydrogen ([H][H]) -> hydrogen cyanide (C#N) + CC(O)CC#N; broken C-C in CC(O)(C#N)CC#N 110.8, H-H in hydrogen ([H][H]) 104.1; formed C-H in hydrogen cyanide (C#N) 126.3, C-H in CC(O)CC#N 95.3; ΔH 214.9 - 221.6 = -6.7 kcal/mol

CC(O)(C#N)CCO + hydrogen bromide (Br) -> CC(O)(Br)CCO + hydrogen cyanide (C#N); broken C-C in CC(O)(C#N)CCO 113.3, Br-H in hydrogen bromide (Br) 87.2; formed C-Br in CC(O)(Br)CCO 69.9, C-H in hydrogen cyanide (C#N) 126.3; ΔH 200.5 - 196.2 = 4.3 kcal/mol